Distorted molecules: calculated positions (Å) and forces (eV/Å, ±0.009); atoms in the order of the SMILES, hydrogens last

**C#C[C@@H]1CC[C@@H](C#CC)C1=O**

Energy above the relaxed shape: 1.150 eV

| atom | x (Å) | y (Å) | z (Å) | Fx (eV/Å) | Fy (eV/Å) | Fz (eV/Å) |
| --- | --- | --- | --- | --- | --- | --- |
| C1 | -4.410 | 0.228 | 0.218 | 2.185 | 0.350 | 0.463 |
| C2 | -3.198 | 0.380 | 0.401 | -1.935 | -0.293 | 0.287 |
| C3 | -1.739 | 0.530 | 0.625 | -1.890 | 2.200 | -2.267 |
| C4 | -1.133 | 1.846 | -0.079 | -0.545 | -0.545 | 0.283 |
| C5 | 0.347 | 1.465 | -0.209 | -1.276 | -0.151 | -3.204 |
| C6 | 0.277 | -0.041 | -0.658 | 2.226 | 0.650 | 1.929 |
| C7 | 1.597 | -0.779 | -0.378 | -3.022 | 1.335 | -0.688 |
| C8 | 2.610 | -1.362 | -0.122 | -1.556 | 1.138 | -1.199 |
| C9 | 3.803 | -2.038 | 0.092 | 0.533 | -2.898 | 2.253 |
| C10 | -0.976 | -0.610 | 0.099 | 3.108 | 3.866 | -2.313 |
| O11 | -1.200 | -1.733 | 0.136 | -1.536 | -5.117 | 0.676 |
| H12 | -5.480 | 0.119 | 0.132 | 0.629 | 0.044 | -0.064 |
| H13 | -1.439 | 0.572 | 1.622 | -0.036 | 0.265 | 2.063 |
| H14 | -1.363 | 2.770 | 0.501 | 0.360 | -0.800 | -0.235 |
| H15 | -1.570 | 2.008 | -1.078 | -0.044 | -0.345 | 0.361 |
| H16 | 0.754 | 1.468 | 0.719 | 1.672 | 0.414 | 2.677 |
| H17 | 0.898 | 2.117 | -0.953 | -0.472 | -0.819 | 1.067 |
| H18 | 0.073 | 0.021 | -1.695 | -0.299 | -0.594 | -1.138 |
| H19 | 4.400 | -1.436 | 0.761 | 0.619 | -0.270 | 0.133 |
| H20 | 3.470 | -3.010 | 0.616 | 0.943 | 1.272 | -0.324 |
| H21 | 4.339 | -2.395 | -0.759 | 0.336 | 0.300 | -0.761 |

**C#CCc1cccnc1C#N**

Energy above the relaxed shape: 0.199 eV

| atom | x (Å) | y (Å) | z (Å) | Fx (eV/Å) | Fy (eV/Å) | Fz (eV/Å) |
| --- | --- | --- | --- | --- | --- | --- |
| C1 | -2.507 | 1.712 | 1.383 | -3.541 | -0.027 | 2.718 |
| C2 | -1.538 | 1.664 | 0.713 | 2.834 | -0.018 | -1.850 |
| C3 | -0.311 | 1.633 | -0.131 | -1.356 | -0.452 | 0.685 |
| C4 | 0.170 | 0.228 | -0.321 | 0.788 | -0.710 | 0.337 |
| C5 | -0.181 | -0.538 | -1.436 | 0.263 | -0.282 | 0.243 |
| C6 | 0.298 | -1.843 | -1.560 | 0.156 | 0.619 | 1.062 |
| C7 | 1.135 | -2.309 | -0.520 | -0.734 | -0.337 | -0.973 |
| N8 | 1.502 | -1.631 | 0.550 | -0.191 | 0.544 | -0.035 |
| C9 | 1.022 | -0.385 | 0.633 | -0.194 | 0.594 | -0.202 |
| C10 | 1.459 | 0.374 | 1.788 | 0.244 | 1.120 | 1.370 |
| N11 | 1.760 | 1.049 | 2.703 | -0.459 | -1.158 | -1.560 |
| H12 | -3.379 | 1.710 | 2.071 | 1.290 | 0.051 | -1.118 |
| H13 | 0.434 | 2.247 | 0.329 | 0.506 | 0.345 | 0.235 |
| H14 | -0.578 | 2.054 | -1.077 | 0.023 | 0.305 | -0.675 |
| H15 | -0.824 | -0.107 | -2.184 | -0.148 | 0.057 | -0.160 |
| H16 | -0.007 | -2.482 | -2.376 | 0.201 | 0.026 | 0.042 |
| H17 | 1.484 | -3.312 | -0.553 | 0.317 | -0.676 | -0.118 |